## Calculated effects of one substituent (gas phase)

### Length of the C-C bond

substituent: molecule, length of the C-C bond (Å)
nitrooxy: COC(=O)Cc1cccc(O[N+](=O)[O-])c1, 1.509
phosphono: COC(=O)Cc1cccc(P(=O)(O)O)c1, 1.510
hydroperoxy: COC(=O)Cc1cccc(OO)c1, 1.510
methylperoxy: COOc1cccc(CC(=O)OC)c1, 1.511
4-methylphenyl: COC(=O)Cc1cccc(-c2ccc(C)cc2)c1, 1.512

### Length of the C-O bond

substituent: molecule, length of the C-O bond (Å)
aminomethyl: NCN(B(O)O)C(=O)O, 1.329
fluoromethyl: O=C(O)N(CF)B(O)O, 1.340
vinyl: C=CN(B(O)O)C(=O)O, 1.343
H: O=C(O)NB(O)O, 1.345
2-oxopropyl: CC(=O)CN(B(O)O)C(=O)O, 1.346

substituent: molecule, length of the C-O bond (Å)
cyano: N#CN([SiH3])C(=O)O, 1.332
fluoro: O=C(O)N(F)[SiH3], 1.333
4-methoxyphenyl: COc1ccc(N([SiH3])C(=O)O)cc1, 1.345
H: O=C(O)N[SiH3], 1.350
tert-butyl: CC(C)(C)N([SiH3])C(=O)O, 1.364